Tautomers, calculated (gas phase, 298.15 K, ±1.4 to 4 kJ/mol)

tautomer A: tautomer B; ΔH (A to B) (kJ/mol); ΔG (A to B) (kJ/mol)
C=CC(F)NC=CC(F)(F)F: C=CC(F)N=CCC(F)(F)F; -4.7; -4.0
CC(C)(C)c1c[nH]c2cc(O)ccc12: CC(C)(C)C1=CNC2=CC(=O)C=CC21; 126.5; 126.8
CC(C)(C)c1c[nH]c2cc(O)ccc12: CC(C)(C)C1=CN=C2CC(=O)C=CC12; 130.1; 128.7
CC(C)(C)c1c[nH]c2cc(O)ccc12: CC(C)(C)C1=CN=C2CC(=O)CC=C12; 115.0; 112.5
CC(C)(C)c1c[nH]c2cc(O)ccc12: CC(C)(C)c1c[nH]c2c1C=CC(=O)C2; 48.3; 46.7
CC(=O)C(NO)N(c1nc(Cl)no1)C(F)(F)NCC(=O)O: C=C(O)C(NO)N(c1nc(Cl)no1)C(F)(F)NC=C(O)O; 132.3; 135.3
CC(=O)C(NO)N(c1nc(Cl)no1)C(F)(F)NCC(=O)O: C=C(O)C(NO)N(c1nc(Cl)no1)C(F)(F)NCC(=O)O; 53.0; 53.2
CC(=O)C(NO)N(c1nc(Cl)no1)C(F)(F)NCC(=O)O: CC(O)=C(NO)N(c1nc(Cl)no1)C(F)(F)NCC(=O)O; 28.3; 25.3
CC(=O)C(NO)N(c1nc(Cl)no1)C(F)(F)NCC(=O)O: CC(O)=C(NO)N(c1nc(Cl)no1)C(F)(F)NC=C(O)O; 130.2; 124.6
COC(=O)c1cccc(S(=O)(=O)NC[N+](=O)[O-])c1: COC(=O)c1cccc(S(=O)(=O)NC=[N+]([O-])O)c1; 49.8; 48.3
CC(=O)SCc1ccc(C(F)(F)F)cc1: C=C(O)SCc1ccc(C(F)(F)F)cc1; 87.4; 89.9
O=CC1CN([N+](=O)[O-])CCO1: O=[N+]([O-])N1CCOC(=CO)C1; 19.9; 21.9
CC(C)c1ccc2ccc([N+](=O)[O-])cc2n1: CC(C)=C1C=Cc2ccc([N+](=O)[O-])cc2N1; 56.8; 53.0
CC(=O)OCCO: C=C(O)OCCO; 108.5; 109.2